## Proton affinities (computed, isolated molecules, 298.15 K, ±0.02 eV)

### CC1CCCC(CO)N1

| ion formed | atom | proton affinity (eV) |
| --- | --- | --- |
| CC1CCCC(CO)[NH2+]1 | N | 10.135 |

### CC1CCCC(F)N1

| ion formed | atom | proton affinity (eV) |
| --- | --- | --- |
| CC1CCCC(F)[NH2+]1 | N | 9.456 |

### CC1CCCC(S(C)(=O)=O)N1

| ion formed | atom | proton affinity (eV) |
| --- | --- | --- |
| CC1CCCC(S(C)(=O)=O)[NH2+]1 | N | 9.607 |